# Computed conformers (gas phase, atoms numbered as in the SMILES, hydrogens last, ±0.1 kcal/mol)

## CO[C@@]1(N)CO[C@](S(C)(=O)=O)(S(N)(=O)=O)[C@H]1C(=O)Oc1nnno1

| conformer | shape | energy above the lowest (kcal/mol) |
| --- | --- | --- |
| 1 | C1-O2-C3-N4 -64°; O2-C3-N4-H28 -177°; O6-C7-S8-C9 33°; O6-C7-S12-N13 50°; C7-S12-N13-H35 -72°; hydrogen bond N4-H···O14 2.05 Å; hydrogen bond N13-H···O11 1.99 Å | 0.00 |
| 2 | C1-O2-C3-N4 -70°; O2-C3-N4-H28 -60°; O6-C7-S8-C9 172°; O6-C7-S12-N13 42°; C7-S12-N13-H35 -71°; hydrogen bond N13-H···O10 2.03 Å | 0.81 |
| 3 | C1-O2-C3-N4 -48°; O2-C3-N4-H28 175°; O6-C7-S8-C9 25°; O6-C7-S12-N13 52°; C7-S12-N13-H35 64°; hydrogen bond N13-H···O11 2.09 Å | 1.12 |
| 4 | C1-O2-C3-N4 62°; O2-C3-N4-H28 59°; O6-C7-S8-C9 -33°; O6-C7-S12-N13 -175°; C7-S12-N13-H35 -79°; hydrogen bond N13-H···O11 2.17 Å | 2.80 |
| 5 | C1-O2-C3-N4 -64°; O2-C3-N4-H28 -69°; O6-C7-S8-C9 26°; O6-C7-S12-N13 159°; C7-S12-N13-H35 -89°; hydrogen bond N13-H···O11 2.24 Å | 3.29 |

## COC(=O)C[C@@H](C)C(N)=O

| conformer | shape | energy above the lowest (kcal/mol) |
| --- | --- | --- |
| 1 | C1-O2-C3-O4 0°; O2-C3-C5-C6 176°; C3-C5-C6-C7 164°; C5-C6-C8-N9 93°; C6-C8-N9-H20 -20°; hydrogen bond N9-H···O4 2.17 Å | 0.00 |
| 2 | C1-O2-C3-O4 -1°; O2-C3-C5-C6 175°; C3-C5-C6-C7 -67°; C5-C6-C8-N9 -135°; C6-C8-N9-H20 171° | 1.99 |
| 3 | C1-O2-C3-O4 1°; O2-C3-C5-C6 -162°; C3-C5-C6-C7 70°; C5-C6-C8-N9 145°; C6-C8-N9-H20 174° | 2.02 |
| 4 | C1-O2-C3-O4 -2°; O2-C3-C5-C6 -9°; C3-C5-C6-C7 178°; C5-C6-C8-N9 146°; C6-C8-N9-H20 -175° | 2.59 |

## C#C[C@@](N)(O)Cc1ccc(N)cc1

| conformer | shape | energy above the lowest (kcal/mol) |
| --- | --- | --- |
| 1 | C2-C3-N4-H15 174°; C2-C3-O5-H17 65°; C2-C3-C6-C7 -67°; C3-C6-C7-C8 90°; C9-C10-N11-H22 27° | 0.00 |
| 2 | C2-C3-N4-H15 176°; C2-C3-O5-H17 -53°; C2-C3-C6-C7 174°; C3-C6-C7-C8 81°; C9-C10-N11-H22 27° | 0.65 |
| 3 | C2-C3-N4-H15 -160°; C2-C3-O5-H17 -78°; C2-C3-C6-C7 172°; C3-C6-C7-C8 78°; C9-C10-N11-H22 -157° | 0.67 |
| 4 | C2-C3-N4-H15 47°; C2-C3-O5-H17 -164°; C2-C3-C6-C7 67°; C3-C6-C7-C8 93°; C9-C10-N11-H22 27° | 0.72 |

## C#CCC(=O)OC=C

| conformer | shape | energy above the lowest (kcal/mol) |
| --- | --- | --- |
| 1 | C2-C3-C4-O5 0°; C3-C4-O6-C7 -180°; C4-O6-C7-C8 180° | 0.00 |
| 2 | C2-C3-C4-O5 125°; C3-C4-O6-C7 -180°; C4-O6-C7-C8 179° | 0.23 |
| 3 | C2-C3-C4-O5 0°; C3-C4-O6-C7 180°; C4-O6-C7-C8 4° | 3.00 |
| 4 | C2-C3-C4-O5 122°; C3-C4-O6-C7 179°; C4-O6-C7-C8 -1° | 3.19 |
| 5 | C2-C3-C4-O5 137°; C3-C4-O6-C7 -179°; C4-O6-C7-C8 6° | 3.27 |